**Bond lengths and angles of CN(CC=O)C(=O)CC(F)(F)F (calculated, isolated molecules, atoms numbered as in the SMILES, hydrogens last)**

bond    length (Å)
C1-N2   1.454
N2-C3   1.441
C3-C4   1.513
C4=O5   1.204
N2-C6   1.364
C6=O7   1.218
C6-C8   1.521
C8-C9   1.508
C9-F10  1.343
C9-F11  1.338
C9-F12  1.330

angle       value (degrees)
C1-N2-C3    116.7
C1-N2-C6    124.3
C3-N2-C6    115.4
N2-C3-C4    112.7
C3-C4-O5    123.6
N2-C6-O7    122.1
N2-C6-C8    118.2
O7-C6-C8    119.7
C6-C8-C9    112.9
C8-C9-F10   112.2
C8-C9-F11   110.4
C8-C9-F12   112.3
F10-C9-F11  106.9
F10-C9-F12  107.2